# Computed conformers (isolated molecules, atoms numbered as in the SMILES, hydrogens last, machine-learned potential, ±0.1 kcal/mol)

## CCC[Si](C)(C)[C@@]1(Br)[C@H](N)[C@H]1SC1CCCC1

conformer  shape                                                                                                relative energy (kcal/mol)
1          C1-C2-C3-Si4 63°; C2-C3-Si4-C5 41°; C3-Si4-C7-Br8 -41°; C7-C9-N10-H32 84°; C9-C11-S12-C13 -61°       0.00
2          C1-C2-C3-Si4 -180°; C2-C3-Si4-C5 -178°; C3-Si4-C7-Br8 79°; C7-C9-N10-H32 -34°; C9-C11-S12-C13 -174°  0.54
3          C1-C2-C3-Si4 -71°; C2-C3-Si4-C5 79°; C3-Si4-C7-Br8 88°; C7-C9-N10-H32 83°; C9-C11-S12-C13 -78°       0.64
4          C1-C2-C3-Si4 179°; C2-C3-Si4-C5 60°; C3-Si4-C7-Br8 78°; C7-C9-N10-H32 -32°; C9-C11-S12-C13 -79°      0.70
5          C1-C2-C3-Si4 64°; C2-C3-Si4-C5 160°; C3-Si4-C7-Br8 -43°; C7-C9-N10-H32 83°; C9-C11-S12-C13 -176°     1.04

## CCC[Si](C)(C)[C@]1(Br)[C@H](N)[C@@H]1SC1CCCC1

conformer  shape                                                                                              relative energy (kcal/mol)
1          C1-C2-C3-Si4 177°; C2-C3-Si4-C5 -70°; C3-Si4-C7-Br8 58°; C7-C9-N10-H32 96°; C9-C11-S12-C13 172°    0.00
2          C1-C2-C3-Si4 -179°; C2-C3-Si4-C5 69°; C3-Si4-C7-Br8 -55°; C7-C9-N10-H32 68°; C9-C11-S12-C13 94°    0.16
3          C1-C2-C3-Si4 -176°; C2-C3-Si4-C5 66°; C3-Si4-C7-Br8 79°; C7-C9-N10-H32 -141°; C9-C11-S12-C13 176°  0.52
4          C1-C2-C3-Si4 -63°; C2-C3-Si4-C5 81°; C3-Si4-C7-Br8 -71°; C7-C9-N10-H32 76°; C9-C11-S12-C13 78°     0.78
5          C1-C2-C3-Si4 177°; C2-C3-Si4-C5 48°; C3-Si4-C7-Br8 50°; C7-C9-N10-H32 -56°; C9-C11-S12-C13 82°     0.88

## CS(=O)(=O)CC(=C=O)C(F)(F)F

conformer  shape                                                  relative energy (kcal/mol)
1          C1-S2-C5-C6 65°; S2-C5-C6-C7 60°; C5-C6-C9-F10 -59°    0.00
2          C1-S2-C5-C6 174°; S2-C5-C6-C7 -61°; C5-C6-C9-F10 62°   2.12
3          C1-S2-C5-C6 -53°; S2-C5-C6-C7 111°; C5-C6-C9-F10 -37°  3.31